Computed interaction energies (isolated molecules, molecules kept rigid in the shapes that they have in contact, zero with the same shapes far apart, from a machine-learned potential, ±0.004 eV)

CC=O and [H][H], O···H

distance (Å): interaction energy (eV)
- 2.15: -0.011
- 2.35: -0.037
- 2.55: -0.043
- 2.75: -0.040
- 2.95: -0.034
- 3.25: -0.025
- 3.55: -0.018
- 4.05: -0.010
- 4.55: -0.006
- 5.55: -0.002
- 6.55: -0.001
- 8.55: 0.000

COCOC=O and CC=O, O···C

- 2.61: -0.153
- 2.81: -0.226
- 3.01: -0.243
- 3.21: -0.233
- 3.41: -0.211
- 3.71: -0.173
- 4.01: -0.139
- 4.51: -0.096
- 5.01: -0.066
- 6.01: -0.034
- 7.01: -0.019
- 9.01: -0.008

N and C1CCOC1, H···O

- 1.73: -0.053
- 1.93: -0.162
- 2.13: -0.186
- 2.33: -0.174
- 2.53: -0.150
- 2.83: -0.113
- 3.13: -0.082
- 3.63: -0.049
- 4.13: -0.030
- 5.13: -0.014
- 6.13: -0.008
- 8.13: -0.003

CC#CCS and c1ccccc1, S···C

- 3.52: -0.108
- 3.72: -0.172
- 3.92: -0.188
- 4.12: -0.179
- 4.32: -0.160
- 4.62: -0.126
- 4.92: -0.096
- 5.42: -0.059
- 5.92: -0.036
- 6.92: -0.015
- 7.92: -0.007
- 9.92: -0.002

C=CC(C)=C=O and CC#N, O···C

- 2.74: -0.106
- 2.94: -0.168
- 3.14: -0.182
- 3.34: -0.174
- 3.54: -0.156
- 3.84: -0.126
- 4.14: -0.100
- 4.64: -0.067
- 5.14: -0.046
- 6.14: -0.023
- 7.14: -0.013
- 9.14: -0.006

CC[C@@H]1CCO1 and Clc1ccccc1, C···Cl

- 3.34: -0.123
- 3.54: -0.194
- 3.74: -0.210
- 3.94: -0.201
- 4.14: -0.180
- 4.44: -0.145
- 4.74: -0.113
- 5.24: -0.073
- 5.74: -0.047
- 6.74: -0.021
- 7.74: -0.011
- 9.74: -0.004